## Geometry of CN(C)[C@@H]1CC[C@@H](c2ccc(F)cc2)C1, C13H18FN, computed (isolated molecules, Å, at the energy minimum)

33
C13H18FN
C 0.794 -3.158 -1.384
N 1.141 -1.876 -1.977
C 0.933 -1.945 -3.413
C 0.338 -0.815 -1.384
C 0.607 0.574 -1.963
C 0.039 1.495 -0.892
C 0.540 0.872 0.423
C -0.283 1.249 1.626
C -1.615 0.842 1.737
C -2.391 1.201 2.831
C -1.816 1.977 3.822
F -2.561 2.327 4.886
C -0.504 2.401 3.754
C 0.255 2.029 2.647
C 0.604 -0.648 0.125
H -0.272 -3.401 -1.524
H 1.388 -3.943 -1.848
H 1.007 -3.153 -0.318
H 1.515 -2.770 -3.820
H 1.267 -1.027 -3.890
H -0.125 -2.109 -3.673
H -0.736 -1.039 -1.535
H 0.151 0.729 -2.939
H 1.687 0.714 -2.058
H -1.053 1.464 -0.920
H 0.341 2.536 -0.999
H 1.557 1.231 0.592
H -2.057 0.234 0.958
H -3.421 0.889 2.924
H -0.093 3.006 4.548
H 1.284 2.355 2.579
H 1.595 -1.038 0.356
H -0.115 -1.201 0.727

Rotational constants (GHz): 1.727, 0.239, 0.229